**Bonds broken and formed, computed (isolated molecules, 298.15 K, bond dissociation enthalpies in kJ/mol, from a machine-learned potential, ±2 kJ/mol)**

CCCC(O)COC(C)=O + O → OO + CCCCCOC(C)=O; broken O-C in CCCC(O)COC(C)=O 405.0, O-H in O 496.4; formed O-O in OO 209.5, C-H in CCCCCOC(C)=O 416.3; ΔH 901.4 - 625.8 = 275.6 kJ/mol

CCCC(O)CS + OO → OC(O)CS + CCCO; broken C-C in CCCC(O)CS 358.2, O-O in OO 209.5; formed C-O in OC(O)CS 417.4, C-O in CCCO 393.4; ΔH 567.7 - 810.8 = -243.1 kJ/mol

CN(C)CC(O)CC#N + CCl → CC(O)CC#N + CN(C)CCl; broken C-C in CN(C)CC(O)CC#N 344.5, C-Cl in CCl 349.7; formed C-C in CC(O)CC#N 372.5, C-Cl in CN(C)CCl 342.6; ΔH 694.2 - 715.1 = -20.9 kJ/mol

CN(C)CC(O)CC(C)(C)C + ClCl → Cl + CN(CCl)CC(O)CC(C)(C)C; broken H-C in CN(C)CC(O)CC(C)(C)C 391.0, Cl-Cl in ClCl 242.0; formed H-Cl in Cl 431.1, C-Cl in CN(CCl)CC(O)CC(C)(C)C 331.0; ΔH 633.0 - 762.1 = -129.1 kJ/mol